Reaction enthalpies from bond strengths (computed, gas phase, 298.15 K, bond dissociation enthalpies in kcal/mol, ±0.5 kcal/mol):

CCC=NCOC(C)=O + N (ammonia) -> CC(=O)OCN + CCC=N
Broken: C-N in CCC=NCOC(C)=O 76.0, N-H in N (ammonia) 107.2
Formed: C-N in CC(=O)OCN 90.4, N-H in CCC=N 89.2
ΔH = 183.2 - 179.6 = 3.6 kcal/mol

CC(C)C(C)(C)CCl + OO (hydrogen peroxide) -> CC(O)C(C)(C)CCl + CO (methanol)
Broken: C-C in CC(C)C(C)(C)CCl 86.7, O-O in OO (hydrogen peroxide) 50.1
Formed: C-O in CC(O)C(C)(C)CCl 95.8, C-O in CO (methanol) 91.8
ΔH = 136.8 - 187.6 = -50.8 kcal/mol

O=C(CCl)OCS + [H][H] (hydrogen) -> O=COCS + CCl (chloromethane)
Broken: C-C in O=C(CCl)OCS 88.3, H-H in [H][H] (hydrogen) 104.1
Formed: C-H in O=COCS 99.6, C-H in CCl (chloromethane) 99.1
ΔH = 192.4 - 198.7 = -6.3 kcal/mol